Proton affinities, computed (gas phase, 298.15 K, ±2 kJ/mol):

**O=C(CO)COP(=O)(O)O**

ion formed: atom, proton affinity (kJ/mol)
- O=C(CO)COP(O)(O)=[OH+]: O, 875.5

**CB(C)CC1CO1**

- CB(C)CC1C[OH+]1: O, 823.5

**CN(CN)C(=O)CN**

- CN(CN)C(=[OH+])CN: O, 955.4
- CN(CN)C(=O)C[NH3+]: N, 952.2
- CN(C[NH3+])C(=O)CN: N, 938.5

**CP(C)C1C=CNC=C1**

- C[PH+](C)C1C=CNC=C1: P, 989.9
- CP(C)C1C=C[NH2+]C=C1: N, 887.4

**COC(=O)c1cocc1CN**

- COC(=O)c1cocc1C[NH3+]: N, 967.6